# Computed bond lengths and angles of C=C[C@]12CC[C@H](S(N)(=O)=O)C[C@@H]1[C@H]2[P@@](C)CC(C)(C)C (isolated molecules, atoms numbered as in the SMILES, hydrogens last)

bond,length (Å)
C1=C2,1.334
C2-C3,1.486
C3-C4,1.511
C4-C5,1.559
C5-C6,1.557
C6-S7,1.778
S7-N8,1.648
S7=O9,1.430
S7=O10,1.430
C6-C11,1.560
C11-C12,1.503
C12-C13,1.502
C13-P14,1.825
P14-C15,1.838
P14-C16,1.853
C16-C17,1.536
C17-C18,1.527
C17-C19,1.527
C17-C20,1.528
C12-C3,1.508
C13-C3,1.542

angle,value (degrees)
C1-C2-C3,126.3
C2-C3-C4,115.7
C2-C3-C12,116.7
C2-C3-C13,109.0
C4-C3-C12,105.7
C4-C3-C13,134.4
C12-C3-C13,59.0
C3-C4-C5,103.6
C4-C5-C6,116.2
C5-C6-S7,109.9
C5-C6-C11,117.8
S7-C6-C11,110.8
C6-S7-N8,103.6
C6-S7-O9,107.5